Calculated electron affinities of radicals (gas phase, 298.15 K, from a machine-learned potential, ±1.8 kJ/mol):

radical: anion; electron affinity (kJ/mol)
- CC([O])=CCN: CC([O-])=CCN; 185
- CC([O])=CP(C)C: CC([O-])=CP(C)C; 199